Relaxed molecules, calculated positions (Å). Atoms in no particular order

H1: at (1.559, 0.863, -0.507)
H2: at (0.060, 2.792, -1.100)
H3: at (-1.425, -1.783, -1.636)
H4: at (-0.513, 0.490, -1.979)
C5: at (0.941, 0.632, 0.367)
H6: at (-0.297, -3.819, 1.088)
C7: at (0.418, -1.690, -0.494)
H8: at (1.024, -1.511, -1.392)
H9: at (2.050, -1.157, 0.834)
H10: at (1.886, -3.958, 0.097)
C11: at (-0.563, 2.576, -0.228)
Si12: at (0.490, -3.525, -0.130)
H13: at (-1.091, 0.892, 0.980)
C14: at (1.014, -0.864, 0.653)
H15: at (-1.650, -1.458, 0.073)
C16: at (-0.490, 1.079, 0.084)
H17: at (-2.110, 0.575, -1.250)
H18: at (1.347, 1.201, 1.206)
C19: at (0.226, 4.079, 1.829)
H20: at (-1.586, 2.845, -0.497)
H21: at (0.539, 4.671, 2.653)
H22: at (-0.074, -4.303, -1.254)
C23: at (-0.130, 3.414, 0.888)
C24: at (-1.077, 0.269, -1.068)
H25: at (0.461, -1.079, 1.574)
C26: at (-1.015, -1.230, -0.790)

SMILES: C#CC[C@H]1CC[C@H]([SiH3])CC1

H1: at (1.559, -2.603, -0.709)
H2: at (0.295, 2.028, -1.301)
O3: at (1.212, 1.787, 1.318)
H4: at (-2.652, -2.262, -0.106)
C5: at (0.878, -0.680, 0.000)
N6: at (-0.735, -3.917, -0.894)
C7: at (1.722, 2.948, 0.679)
O8: at (0.645, 3.573, 0.040)
C9: at (-0.145, 2.489, -0.411)
H10: at (-2.357, 0.091, 0.655)
C11: at (0.718, -1.993, -0.417)
C12: at (-0.227, 0.080, 0.379)
H13: at (2.136, 3.627, 1.419)
C14: at (-0.560, -2.528, -0.450)
O15: at (0.266, -4.539, -1.217)
H16: at (2.484, 2.648, -0.050)
H17: at (-0.835, 1.781, 1.515)
C18: at (-1.678, -1.801, -0.075)
C19: at (-0.075, 1.521, 0.773)
C20: at (-1.499, -0.491, 0.345)
O21: at (-1.872, -4.366, -0.917)
H22: at (1.864, -0.242, 0.054)
H23: at (-1.146, 2.847, -0.630)

SMILES: O=[N+]([O-])c1ccc([C@@H]2COCO2)cc1

H1: at (-0.891, 1.732, -0.614)
H2: at (0.592, -0.009, 1.337)
H3: at (2.353, 0.578, -1.755)
H4: at (2.198, -1.186, -2.290)
H5: at (-2.923, 0.681, 0.106)
O6: at (1.337, 1.617, 0.281)
C7: at (1.906, -0.395, -1.616)
C8: at (0.564, 0.430, 0.337)
C9: at (-0.837, 0.849, 0.012)
C10: at (-1.974, 0.256, 0.405)
H11: at (2.249, 1.380, 0.465)
H12: at (0.559, -1.589, -0.519)
C13: at (1.018, -0.617, -0.648)
H14: at (-3.025, -1.147, 1.705)
O15: at (-1.091, -1.651, 1.523)
C16: at (-2.034, -0.930, 1.271)

SMILES: C=C[C@@H](O)/C=C\C=O